Computed bond strengths (isolated molecules, 298.15 K, some bonds left out, ±0.6 kcal/mol)

**C=CCc1cc(-c2ccc(OC)cc2)n[nH]1**

bond: radicals formed | bond dissociation enthalpy (kcal/mol)
- C-C: [CH]=C + [CH2]c1cc(-c2ccc(OC)cc2)n[nH]1 | 88.5
- C-C: [CH2]C=C + COc1ccc(-c2c[c][nH]n2)cc1 | 96.5
- C-C: C=CCc1c[c]n[nH]1 + COc1cc[c]cc1 | 125.0
- C-O: C=CCc1cc(-c2cc[c]cc2)n[nH]1 + C[O] | 101.8
- C-O: C=CCc1cc(-c2ccc([O])cc2)n[nH]1 + [CH3] | 61.4
- C-H: [CH]=CCc1cc(-c2ccc(OC)cc2)n[nH]1 + [H] | 111.4
- C-H: C=[C]Cc1cc(-c2ccc(OC)cc2)n[nH]1 + [H] | 108.8
- C-H: C=C[CH]c1cc(-c2ccc(OC)cc2)n[nH]1 + [H] | 78.2
- C-H: C=CCc1[c]c(-c2ccc(OC)cc2)n[nH]1 + [H] | 119.8
- C-H: C=CCc1cc(-c2[c]cc(OC)cc2)n[nH]1 + [H] | 112.1
- C-H: C=CCc1cc(-c2c[c]c(OC)cc2)n[nH]1 + [H] | 112.3
- C-H: [CH2]Oc1ccc(-c2cc(CC=C)[nH]n2)cc1 + [H] | 97.4
- N-H: C=CCC1=CC(c2ccc(OC)cc2)=N[N]1 + [H] | 98.2

**C=CCc1cc(-c2ccc([N+](=O)[O-])cc2)[nH]n1**

- C-C: [CH]=C + [CH2]c1cc(-c2ccc([N+](=O)[O-])cc2)[nH]n1 | 90.9
- C-C: [CH2]C=C + O=[N+]([O-])c1ccc(-c2c[c]n[nH]2)cc1 | 94.9
- C-C: C=CCc1c[c][nH]n1 + O=[N+]([O-])c1cc[c]cc1 | 125.7
- C-H: [CH]=CCc1cc(-c2ccc([N+](=O)[O-])cc2)[nH]n1 + [H] | 111.4
- C-H: C=[C]Cc1cc(-c2ccc([N+](=O)[O-])cc2)[nH]n1 + [H] | 108.6
- C-H: C=C[CH]c1cc(-c2ccc([N+](=O)[O-])cc2)[nH]n1 + [H] | 81.7
- C-H: C=CCc1[c]c(-c2ccc([N+](=O)[O-])cc2)[nH]n1 + [H] | 120.5
- C-H: C=CCc1cc(-c2[c]cc([N+](=O)[O-])cc2)[nH]n1 + [H] | 112.6
- C-H: C=CCc1cc(-c2c[c]c([N+](=O)[O-])cc2)[nH]n1 + [H] | 115.7
- N-H: C=CCC1=N[N]C(c2ccc([N+](=O)[O-])cc2)=C1 + [H] | 99.6